## Conformers (calculated, gas phase, atoms numbered as in the SMILES, hydrogens last, ±0.1 kcal/mol)

### N#CCC(=O)CC(=O)CF

conformer: shape | energy above the lowest (kcal/mol)
- 1: C2-C3-C4-O5 -159°; C3-C4-C6-C7 56°; C4-C6-C7-O8 13°; C6-C7-C9-F10 -12° | 0.00
- 2: C2-C3-C4-O5 149°; C3-C4-C6-C7 -159°; C4-C6-C7-O8 -119°; C6-C7-C9-F10 10° | 0.93
- 3: C2-C3-C4-O5 155°; C3-C4-C6-C7 -180°; C4-C6-C7-O8 112°; C6-C7-C9-F10 -12° | 1.28

### N#CCC(=O)CC(=O)c1cccs1

- 1: C2-C3-C4-O5 151°; C3-C4-C6-C7 -60°; C4-C6-C7-O8 -6°; C6-C7-C9-C10 -2° | 0.00
- 2: C2-C3-C4-O5 -152°; C3-C4-C6-C7 61°; C4-C6-C7-O8 2°; C6-C7-C9-C10 0° | 0.02
- 3: C2-C3-C4-O5 149°; C3-C4-C6-C7 -62°; C4-C6-C7-O8 1°; C6-C7-C9-C10 -179° | 0.86
- 4: C2-C3-C4-O5 -119°; C3-C4-C6-C7 78°; C4-C6-C7-O8 -82°; C6-C7-C9-C10 -5° | 1.00
- 5: C2-C3-C4-O5 118°; C3-C4-C6-C7 -77°; C4-C6-C7-O8 85°; C6-C7-C9-C10 6° | 1.00

### N#Cc1ccc(C(=O)CC(=O)C2CC2)cc1

- 1: C5-C6-C7-O8 -8°; C6-C7-C9-C10 79°; C7-C9-C10-O11 -114°; C9-C10-C12-C13 148° | 0.00
- 2: C5-C6-C7-O8 -171°; C6-C7-C9-C10 -78°; C7-C9-C10-O11 116°; C9-C10-C12-C13 145° | 0.01
- 3: C5-C6-C7-O8 0°; C6-C7-C9-C10 -178°; C7-C9-C10-O11 111°; C9-C10-C12-C13 150° | 2.05

### N#Cc1ccc(C(=O)CC(=O)C2CCC2)cc1

- 1: C5-C6-C7-O8 175°; C6-C7-C9-C10 74°; C7-C9-C10-O11 -123°; C9-C10-C12-C13 168° | 0.00
- 2: C5-C6-C7-O8 166°; C6-C7-C9-C10 85°; C7-C9-C10-O11 -103°; C9-C10-C12-C13 78° | 0.20
- 3: C5-C6-C7-O8 -10°; C6-C7-C9-C10 84°; C7-C9-C10-O11 -104°; C9-C10-C12-C13 81° | 0.21
- 4: C5-C6-C7-O8 165°; C6-C7-C9-C10 87°; C7-C9-C10-O11 -101°; C9-C10-C12-C13 78° | 0.21

### N#Cc1ccc(C(=O)CC(=O)[C@@H]2CO2)cc1

- 1: C5-C6-C7-O8 -169°; C6-C7-C9-C10 -87°; C7-C9-C10-O11 80°; C9-C10-C12-C13 39° | 0.00
- 2: C5-C6-C7-O8 10°; C6-C7-C9-C10 62°; C7-C9-C10-O11 -136°; C9-C10-C12-C13 29° | 0.92
- 3: C5-C6-C7-O8 -4°; C6-C7-C9-C10 -169°; C7-C9-C10-O11 87°; C9-C10-C12-C13 49° | 1.48
- 4: C5-C6-C7-O8 5°; C6-C7-C9-C10 172°; C7-C9-C10-O11 107°; C9-C10-C12-C13 74° | 1.51
- 5: C5-C6-C7-O8 -22°; C6-C7-C9-C10 138°; C7-C9-C10-O11 126°; C9-C10-C12-C13 74° | 1.67

### N#Cc1ccc(C(=O)CC(=O)C=O)cc1

- 1: C5-C6-C7-O8 1°; C6-C7-C9-C10 176°; C7-C9-C10-O11 112°; C9-C10-C12-O13 -14° | 0.00
- 2: C5-C6-C7-O8 -176°; C6-C7-C9-C10 74°; C7-C9-C10-O11 4°; C9-C10-C12-O13 7° | 1.45